Calculated geometry and vibrations of C(=N/CC1CCC1)/c1cccs1, C10H13NS (gas phase, Å, at the energy minimum)

Vibrational wavenumbers, cm⁻¹: 17, 56, 84, 127, 137, 196, 218, 236, 325, 439, 460, 523, 567, 586, 603, 677, 722, 756, 764, 777, 843, 849, 877, 885, 908, 922, 938, 944, 952, 980, 995, 1067, 1095, 1101, 1118, 1139, 1157, 1201, 1248, 1256, 1263, 1269, 1274, 1278, 1319, 1374, 1386, 1393, 1442, 1462, 1469, 1480, 1489, 1517, 1559, 1674, 2982, 3029, 3050, 3061, 3063, 3068, 3093, 3113, 3123, 3134, 3222, 3253, 3257
Zero-point energy: 549.3 kJ/mol
Entropy at 298.15 K (vibrations below 60 cm^-1 counted as 60): 443.2 J/(mol K)
Rotational constants (GHz): 2.666, 0.328, 0.310

25
C10H13NS
C -0.306 0.396 2.772
N 1.046 -0.048 -0.143
H 0.682 -0.572 -4.389
C 0.806 -0.283 2.321
S 1.528 -1.171 3.614
H 0.388 -0.983 5.754
C -0.308 0.443 -0.326
C 1.472 -0.356 1.019
H -1.016 -0.122 0.293
H -0.904 1.041 2.151
H 0.317 -1.530 -2.118
C 0.353 -0.650 4.731
H -1.383 0.634 4.685
C -0.561 0.186 4.149
C -0.133 -0.185 -3.781
H -0.992 0.012 -4.420
H -0.106 2.011 -3.200
H 2.487 -0.748 1.062
H 1.211 1.013 -2.536
H -1.748 0.700 -1.881
H -0.354 1.489 -0.002
H -1.395 -1.655 -2.593
C -0.536 -0.989 -2.525
C -0.718 0.353 -1.781
C 0.171 1.016 -2.856